**Calculated bond dissociation enthalpy by substituent (isolated molecules, 298.15 K, ±2 kJ/mol)**

{"substituent": "4-pyridyl", "molecule": "COC(CC(=O)O)(Cc1ccncc1)OC", "product": "COC([CH]c1ccncc1)(CC(=O)O)OC + [H]", "bond_dissociation_enthalpy_kj_per_mol": 379}
{"substituent": "carboxymethyl", "molecule": "COC(CCC(=O)O)(CC(=O)O)OC", "product": "COC([CH]CC(=O)O)(CC(=O)O)OC + [H]", "bond_dissociation_enthalpy_kj_per_mol": 413}
{"substituent": "methyl", "molecule": "CCC(CC(=O)O)(OC)OC", "product": "C[CH]C(CC(=O)O)(OC)OC + [H]", "bond_dissociation_enthalpy_kj_per_mol": 415}
{"substituent": "fluoro", "molecule": "COC(CF)(CC(=O)O)OC", "product": "COC([CH]F)(CC(=O)O)OC + [H]", "bond_dissociation_enthalpy_kj_per_mol": 420}
{"substituent": "methoxymethyl", "molecule": "COCCC(CC(=O)O)(OC)OC", "product": "COC[CH]C(CC(=O)O)(OC)OC + [H]", "bond_dissociation_enthalpy_kj_per_mol": 423}
{"substituent": "H", "molecule": "COC(C)(CC(=O)O)OC", "product": "[CH2]C(CC(=O)O)(OC)OC + [H]", "bond_dissociation_enthalpy_kj_per_mol": 433}

{"substituent": "4-methylphenyl", "molecule": "C=C(C)CC(C=O)c1ccc(C)cc1", "product": "[CH2]C(=C)C + Cc1ccc([CH]C=O)cc1", "bond_dissociation_enthalpy_kj_per_mol": 244}
{"substituent": "4-pyridyl", "molecule": "C=C(C)CC(C=O)c1ccncc1", "product": "[CH2]C(=C)C + O=C[CH]c1ccncc1", "bond_dissociation_enthalpy_kj_per_mol": 253}
{"substituent": "cyclopropyl", "molecule": "C=C(C)CC(C=O)C1CC1", "product": "[CH2]C(=C)C + O=C[CH]C1CC1", "bond_dissociation_enthalpy_kj_per_mol": 263}
{"substituent": "trifluoromethoxy", "molecule": "C=C(C)CC(C=O)OC(F)(F)F", "product": "[CH2]C(=C)C + O=C[CH]OC(F)(F)F", "bond_dissociation_enthalpy_kj_per_mol": 282}
{"substituent": "propargyl", "molecule": "C#CCC(C=O)CC(=C)C", "product": "C#CC[CH]C=O + [CH2]C(=C)C", "bond_dissociation_enthalpy_kj_per_mol": 283}
{"substituent": "H", "molecule": "C=C(C)CCC=O", "product": "[CH2]C(=C)C + [CH2]C=O", "bond_dissociation_enthalpy_kj_per_mol": 292}